Calculated conformers of O=C(c1cc(C(F)(F)F)nnn1)c1ccccc1C(F)F (gas phase, atoms numbered as in the SMILES, hydrogens last, ±0.1 kcal/mol)

conformer	shape	relative energy (kcal/mol)
1	O1-C2-C3-C4 -13°; C4-C5-C6-F7 3°; O1-C2-C13-C14 -42°; C17-C18-C19-F20 29°	0.00
2	O1-C2-C3-C4 12°; C4-C5-C6-F7 5°; O1-C2-C13-C14 -138°; C17-C18-C19-F20 -123°	0.70